## Geometry (calculated, isolated molecules, Å, at the energy minimum)

### C=C[P@@H]CCCl, C4H8ClP

Rotational constants (GHz): 4.473, 0.978, 0.848

14
C4H8ClP
H -1.965 0.191 0.733
H 1.685 -2.539 -1.153
H 0.427 -0.127 1.455
Cl -0.576 1.288 3.035
C 1.325 -1.524 -1.248
H 2.048 -0.767 -1.525
H 0.735 1.581 1.112
H -0.650 -2.016 -0.781
C 0.040 -1.221 -1.047
H 0.483 1.136 -1.412
P -0.722 0.400 -1.324
C -1.179 0.874 0.407
H -1.624 1.868 0.365
C -0.027 0.856 1.383

### C#CC/N=C/CCC, C7H11N

Rotational constants (GHz): 5.263, 0.768, 0.713

19
C7H11N
H 0.330 -3.357 1.954
H 1.819 0.058 1.461
N -0.671 0.973 -0.191
C 0.280 -1.395 1.031
C -2.351 1.644 -3.145
H 1.687 -3.036 0.879
C 1.022 -2.587 1.618
H -0.426 -0.992 1.757
C 1.237 -0.296 0.604
H 1.975 -0.687 -0.104
H -0.359 2.921 -0.994
H -2.827 1.422 -4.067
H -0.315 -1.703 0.172
C -1.819 1.892 -2.094
H 1.631 -2.290 2.473
H 1.252 1.701 -0.353
H -1.889 2.650 -0.152
C 0.584 0.892 -0.028
C -1.161 2.193 -0.822

### COCCCCC(C)(C)C, C9H20O

Rotational constants (GHz): 2.820, 0.464, 0.446

30
C9H20O
H -3.016 2.520 3.175
H -4.136 2.719 1.809
H -2.011 0.327 -1.546
H 3.272 -2.628 -1.051
H 3.086 -1.555 1.178
C -3.083 2.631 2.097
C 2.565 0.006 -1.038
H 2.356 0.161 -2.098
C -2.544 1.551 0.105
C -1.873 0.322 -0.462
H 1.659 -3.313 -0.828
C -0.389 0.245 -0.132
C 2.033 -1.325 1.005
H 3.635 -0.181 -0.930
H 1.437 -2.136 1.426
H -2.385 -0.564 -0.079
H 2.027 -2.375 -2.278
H 2.336 0.930 -0.507
H -0.271 0.232 0.952
H 0.098 1.155 -0.493
H -3.589 1.609 -0.222
H -2.035 2.459 -0.247
H -2.563 3.546 1.796
O -2.490 1.496 1.515
H 0.113 -0.945 -1.842
C 1.762 -1.172 -0.491
H 1.799 -0.412 1.552
H -0.263 -1.875 -0.405
C 0.263 -0.981 -0.757
C 2.207 -2.448 -1.204

### CC(C)(C)CCON=O, C6H13NO2

Rotational constants (GHz): 3.545, 0.683, 0.668

22
C6H13NO2
H -1.420 -0.884 -1.485
H -1.508 2.218 -1.272
H -1.820 1.775 1.149
C 0.824 -0.050 -0.160
H -0.097 1.934 1.495
H 0.320 -2.009 0.633
H -1.749 -1.176 0.226
N 2.415 -2.737 -0.144
H 0.215 2.469 -0.980
C -0.876 1.231 1.194
C 0.998 -1.181 0.834
O 3.515 -3.136 -0.248
H -0.972 0.475 1.973
H 1.033 -0.444 -1.158
H 1.585 0.706 0.049
C -1.644 -0.400 -0.533
H -2.609 0.098 -0.627
C -0.560 0.613 -0.167
H 0.859 -0.852 1.860
C -0.540 1.719 -1.219
H -0.313 1.313 -2.206
O 2.346 -1.680 0.786

### CC(C)c1cccc(NC(=O)CC#N)c1, C12H14N2O

Rotational constants (GHz): 1.117, 0.323, 0.265

29
C12H14N2O
H -2.675 2.315 0.065
C 0.175 -1.045 -0.560
C 0.177 -1.271 -1.938
O 0.304 -1.285 2.373
H -0.010 -3.848 2.882
H 0.919 2.604 1.181
H 1.522 3.226 -0.355
C 0.811 -3.588 2.216
C 0.665 3.219 0.317
N 0.440 -2.163 0.261
H -0.073 -0.395 -3.870
H 1.703 -3.468 2.829
C -1.781 2.694 0.558
C -0.579 2.672 -0.383
H -0.519 1.874 -2.984
H -1.595 2.078 1.439
C -0.325 1.055 -2.304
C 0.489 -2.214 1.614
C -0.074 0.227 -0.057
H 0.491 4.236 0.666
H -1.979 3.711 0.898
H -0.068 0.382 1.009
H -0.802 3.318 -1.236
N 1.172 -5.453 0.422
C -0.325 1.287 -0.932
H 0.374 -2.263 -2.324
C 1.020 -4.660 1.249
H 0.616 -3.024 -0.231
C -0.074 -0.220 -2.804

### C=C[C@@H](O)C[C@@H](C=C)[S@@](C)=O, C8H14O2S

Rotational constants (GHz): 1.255, 0.783, 0.627

25
C8H14O2S
H 1.414 1.026 -1.727
C -1.539 -1.966 -0.265
C -0.175 -1.574 -0.767
H 2.366 0.060 2.032
O -0.185 -0.968 -2.034
H -0.716 -0.151 -1.980
H 1.574 -0.523 -0.108
H -0.011 1.949 2.454
O -1.299 1.420 -1.473
H 0.405 -2.493 -0.893
H 2.015 2.045 -0.366
S -0.364 1.891 -0.407
H 2.153 1.357 3.325
H 1.279 2.805 -1.803
C 1.756 0.840 2.464
H -1.145 0.289 1.043
C 1.267 1.936 -1.150
C 0.555 1.155 1.979
C -2.682 -1.732 -0.905
H -2.695 -1.229 -1.861
C 0.582 -0.748 0.284
H 0.730 -1.385 1.161
H -1.553 -2.478 0.693
H -3.627 -2.044 -0.486
C -0.104 0.517 0.790